Conformers, computed (isolated molecules, atoms numbered as in the SMILES, hydrogens last, machine-learned potential, ±0.1 kcal/mol)

**C=Cc1cc(S(N)(=O)=O)c(OC#N)c(C(=O)Nc2conn2)c1C**

conformer	shape	energy above the lowest (kcal/mol)
1	C1-C2-C3-C4 -32°; C4-C5-S6-N7 -96°; C5-S6-N7-H29 128°; C5-C10-O11-C12 -56°; C10-C14-C15-O16 -114°; hydrogen bond N7-H···N13 2.27 Å	0.00
2	C1-C2-C3-C4 30°; C4-C5-S6-N7 125°; C5-S6-N7-H29 124°; C5-C10-O11-C12 101°; C10-C14-C15-O16 -104°	0.75
3	C1-C2-C3-C4 -33°; C4-C5-S6-N7 122°; C5-S6-N7-H29 113°; C5-C10-O11-C12 -125°; C10-C14-C15-O16 -125°	1.11
4	C1-C2-C3-C4 -143°; C4-C5-S6-N7 97°; C5-S6-N7-H29 96°; C5-C10-O11-C12 55°; C10-C14-C15-O16 110°; hydrogen bond N7-H···N13 2.27 Å	1.33
5	C1-C2-C3-C4 37°; C4-C5-S6-N7 -5°; C5-S6-N7-H29 118°; C5-C10-O11-C12 -122°; C10-C14-C15-O16 -125°	3.72

**C=Cc1cc(S(N)(=O)=O)ccc1N(/C=N/O)C(=O)Nc1cnon1**

conformer	shape	energy above the lowest (kcal/mol)
1	C1-C2-C3-C4 -28°; C4-C5-S6-N7 90°; C5-S6-N7-H29 -116°; C11-C12-N13-C14 -89°; C12-N13-C14-N15 -2°	0.00
2	C1-C2-C3-C4 -29°; C4-C5-S6-N7 -98°; C5-S6-N7-H29 -120°; C11-C12-N13-C14 -84°; C12-N13-C14-N15 -2°	0.05
3	C1-C2-C3-C4 -29°; C4-C5-S6-N7 -90°; C5-S6-N7-H29 -66°; C11-C12-N13-C14 111°; C12-N13-C14-N15 178°; hydrogen bond N19-H···N15 1.85 Å	0.36
4	C1-C2-C3-C4 -29°; C4-C5-S6-N7 -90°; C5-S6-N7-H29 117°; C11-C12-N13-C14 112°; C12-N13-C14-N15 178°; hydrogen bond N19-H···N15 1.85 Å	0.43
5	C1-C2-C3-C4 -22°; C4-C5-S6-N7 91°; C5-S6-N7-H29 117°; C11-C12-N13-C14 -72°; C12-N13-C14-N15 179°; hydrogen bond N19-H···N15 1.86 Å	0.82

**C=Cc1cc(S)cnn1**

conformer	shape	energy above the lowest (kcal/mol)
1	C1-C2-C3-C4 180°; C4-C5-S6-H14 179°	0.00
2	C1-C2-C3-C4 -3°; C4-C5-S6-H14 180°	0.01
3	C1-C2-C3-C4 -179°; C4-C5-S6-H14 0°	0.32
4	C1-C2-C3-C4 -7°; C4-C5-S6-H14 2°	0.34

15
C=Cc1cc(S)cnn1 conformer 1, 0.00 kcal/mol
C 1.269 2.799 0.049
C 1.393 1.480 0.209
C 0.291 0.524 0.029
C 0.515 -0.842 0.208
C -0.550 -1.702 0.021
S -0.338 -3.428 0.226
C -1.768 -1.113 -0.333
N -1.929 0.196 -0.488
N -0.906 1.021 -0.310
H 2.116 3.453 0.192
H 0.319 3.232 -0.227
H 2.349 1.051 0.485
H 1.497 -1.203 0.484
H -1.605 -3.759 -0.045
H -2.655 -1.709 -0.499

15
C=Cc1cc(S)cnn1 conformer 2, 0.01 kcal/mol
C 1.948 1.338 1.635
C 1.427 1.514 0.419
C 0.405 0.667 -0.207
C -0.108 -0.488 0.393
C -1.072 -1.193 -0.293
S -1.763 -2.650 0.392
C -1.451 -0.683 -1.543
N -0.930 0.412 -2.072
N 0.001 1.094 -1.410
H 2.696 2.018 2.014
H 1.652 0.526 2.284
H 1.743 2.343 -0.201
H 0.243 -0.815 1.362
H -2.591 -2.905 -0.626
H -2.202 -1.176 -2.146

15
C=Cc1cc(S)cnn1 conformer 3, 0.32 kcal/mol
C -2.744 -1.187 0.232
C -1.484 -1.211 -0.206
C -0.495 -0.162 0.078
C 0.799 -0.263 -0.438
C 1.693 0.745 -0.139
S 3.355 0.809 -0.688
C 1.212 1.786 0.662
N -0.032 1.837 1.126
N -0.890 0.867 0.838
H -3.426 -1.989 -0.007
H -3.100 -0.364 0.834
H -1.132 -2.039 -0.810
H 1.076 -1.109 -1.051
H 3.323 -0.337 -1.376
H 1.845 2.617 0.945

15
C=Cc1cc(S)cnn1 conformer 4, 0.34 kcal/mol
C -2.578 -0.582 0.704
C -1.839 0.530 0.684
C -0.446 0.625 0.231
C 0.327 -0.490 -0.112
C 1.618 -0.268 -0.533
S 2.751 -1.519 -1.002
C 2.045 1.068 -0.576
N 1.277 2.090 -0.231
N 0.027 1.875 0.176
H -3.600 -0.555 1.049
H -2.198 -1.539 0.374
H -2.258 1.474 1.007
H -0.079 -1.489 -0.039
H 1.908 -2.544 -0.836
H 3.045 1.326 -0.896

**C=Cc1cc(SC)cc2[nH]cnc12**

conformer	shape	energy above the lowest (kcal/mol)
1	C1-C2-C3-C4 178°; C4-C5-S6-C7 -69°	0.00
2	C1-C2-C3-C4 -180°; C4-C5-S6-C7 -60°	0.01
3	C1-C2-C3-C4 14°; C4-C5-S6-C7 -59°	0.64

**C=Cc1cc(SC)ccc1NC(=O)[C@H]1CCC[C@H]2CC[C@H]21**

conformer	shape	energy above the lowest (kcal/mol)
1	C1-C2-C3-C4 -41°; C4-C5-S6-C7 -178°; C9-C10-N11-C12 -17°; C10-N11-C12-O13 -2°; N11-C12-C14-C15 153°	0.00
2	C1-C2-C3-C4 -41°; C4-C5-S6-C7 -177°; C9-C10-N11-C12 -24°; C10-N11-C12-O13 2°; N11-C12-C14-C15 -35°; C12 on C14 equatorial; C19 on C18 axial; C20 on C21 axial	0.56
3	C1-C2-C3-C4 40°; C4-C5-S6-C7 -120°; C9-C10-N11-C12 21°; C10-N11-C12-O13 -2°; N11-C12-C14-C15 153°	0.61
4	C1-C2-C3-C4 -40°; C4-C5-S6-C7 2°; C9-C10-N11-C12 -27°; C10-N11-C12-O13 1°; N11-C12-C14-C15 -36°; C12 on C14 equatorial; C19 on C18 axial; C20 on C21 axial	0.66
5	C1-C2-C3-C4 -43°; C4-C5-S6-C7 -176°; C9-C10-N11-C12 -14°; C10-N11-C12-O13 -3°; N11-C12-C14-C15 -102°	3.08

**C=Cc1cc(SC)ccc1NC(=O)[C@H]1CCC[C@H]2CC[C@@H]21**

conformer	shape	energy above the lowest (kcal/mol)
1	C1-C2-C3-C4 -41°; C4-C5-S6-C7 -176°; C9-C10-N11-C12 -18°; C10-N11-C12-O13 1°; N11-C12-C14-C15 -169°; C12 on C14 equatorial; C19 on C18 equatorial; C20 on C21 equatorial	0.00
2	C1-C2-C3-C4 -43°; C4-C5-S6-C7 -176°; C9-C10-N11-C12 -13°; C10-N11-C12-O13 -3°; N11-C12-C14-C15 148°; C12 on C14 equatorial; C19 on C18 equatorial; C20 on C21 equatorial	0.10
3	C1-C2-C3-C4 139°; C4-C5-S6-C7 175°; C9-C10-N11-C12 -7°; C10-N11-C12-O13 -4°; N11-C12-C14-C15 -178°; C12 on C14 equatorial; C19 on C18 equatorial; C20 on C21 equatorial	0.39
4	C1-C2-C3-C4 41°; C4-C5-S6-C7 139°; C9-C10-N11-C12 14°; C10-N11-C12-O13 0°; N11-C12-C14-C15 121°; C12 on C14 equatorial; C19 on C18 equatorial; C20 on C21 equatorial	0.64
5	C1-C2-C3-C4 -139°; C4-C5-S6-C7 49°; C9-C10-N11-C12 17°; C10-N11-C12-O13 -1°; N11-C12-C14-C15 146°; C12 on C14 equatorial; C19 on C18 equatorial; C20 on C21 equatorial	0.80